**Electron affinities of radicals, computed (isolated molecules, 298.15 K, machine-learned potential, ±0.6 kcal/mol)**

radical,anion,electron affinity (kcal/mol)
CC(=O)Nc1ccc(C[NH])cc1,CC(=O)Nc1ccc(C[NH-])cc1,27.0
[CH2]C(=O)Nc1ccc(N)cc1,[CH2-]C(=O)Nc1ccc(N)cc1,40.9
[CH2]C(=O)Nc1ccc(O)cc1,[CH2-]C(=O)Nc1ccc(O)cc1,43.0
CC(=O)Nc1ccc([NH])cc1,CC(=O)Nc1ccc([NH-])cc1,43.4
[CH2]C(=O)Nc1ccc(C2CC2)cc1,[CH2-]C(=O)Nc1ccc(C2CC2)cc1,43.5
[CH2]C(=O)Nc1ccc(C(C)(C)C)cc1,[CH2-]C(=O)Nc1ccc(C(C)(C)C)cc1,43.9
[CH2]C(=O)Nc1ccc(CN)cc1,[CH2-]C(=O)Nc1ccc(CN)cc1,45.6
[CH2]C(=O)Nc1ccc(OC(C)=O)cc1,[CH2-]C(=O)Nc1ccc(OC(C)=O)cc1,47.1
[CH2]C(=O)Nc1ccc(Cl)cc1,[CH2-]C(=O)Nc1ccc(Cl)cc1,48.4
[CH2]C(=O)c1ccc(NC(C)=O)cc1,[CH2-]C(=O)c1ccc(NC(C)=O)cc1,50.9
[CH2]C(=O)Nc1ccc(C(C)=O)cc1,[CH2-]C(=O)Nc1ccc(C(C)=O)cc1,52.4
CC(=O)[N]c1ccc(N)cc1,CC(=O)[N-]c1ccc(N)cc1,53.7
[CH2]C(=O)Oc1ccc(Br)cc1,[CH2-]C(=O)Oc1ccc(Br)cc1,55.1
[CH2]C(=O)Nc1ccc([N+](=O)[O-])cc1,[CH2-]C(=O)Nc1ccc([N+](=O)[O-])cc1,57.9
CC(=O)[N]c1ccc(O)cc1,CC(=O)[N-]c1ccc(O)cc1,58.1
CC(=O)[N]c1ccc(C2CC2)cc1,CC(=O)[N-]c1ccc(C2CC2)cc1,59.0
[CH2]C(=O)Oc1ccc(C(=O)N=[N+]=[N-])cc1,[CH2-]C(=O)Oc1ccc(C(=O)N=[N+]=[N-])cc1,60.1
CC(=O)[N]c1ccc(C(C)(C)C)cc1,CC(=O)[N-]c1ccc(C(C)(C)C)cc1,60.1
[CH2]C(=O)Oc1ccc(C#N)cc1,[CH2-]C(=O)Oc1ccc(C#N)cc1,61.0
CC(=O)[N]c1ccc(CN)cc1,CC(=O)[N-]c1ccc(CN)cc1,62.1
CC(=O)[N]c1ccc(OC(C)=O)cc1,CC(=O)[N-]c1ccc(OC(C)=O)cc1,64.7
CC(=O)[N]c1ccc(Cl)cc1,CC(=O)[N-]c1ccc(Cl)cc1,66.0
CC(=O)[N]c1ccc(C(C)=O)cc1,CC(=O)[N-]c1ccc(C(C)=O)cc1,70.4
CC(=O)[N]c1ccc([N+](=O)[O-])cc1,CC(=O)[N-]c1ccc([N+](=O)[O-])cc1,77.9